## Bond dissociation enthalpies (calculated, gas phase, 298.15 K, some bonds left out, ±0.5 kcal/mol)

### CN(CCN)C(=O)CO

bond: radicals formed, bond dissociation enthalpy (kcal/mol)
C-C: [CH2]N(C)C(=O)CO + [CH2]N, 76.2
C-C: CN([C]=O)CCN + [CH2]O, 85.2
C-H: CN(CCN)C(=O)[CH]O + hydrogen atom ([H]), 85.3
C-N: [CH2]CN(C)C(=O)CO + amino radical ([NH2]), 87.4
C-N: methyl radical ([CH3]) + NCC[N]C(=O)CO, 89.5
C-H: CN(C[CH]N)C(=O)CO + hydrogen atom ([H]), 90.7
C-N: C[N]C(=O)CO + [CH2]CN, 92.8
C-H: [CH2]N(CCN)C(=O)CO + hydrogen atom ([H]), 93.0
C-N: C[N]CCN + O=[C]CO, 93.9
C-O: [CH2]C(=O)N(C)CCN + hydroxyl radical ([OH]), 94.1
C-H: CN([CH]CN)C(=O)CO + hydrogen atom ([H]), 94.7
N-H: CN(CC[NH])C(=O)CO + hydrogen atom ([H]), 100.9
O-H: CN(CCN)C(=O)C[O] + hydrogen atom ([H]), 108.9

### O=[N+]([O-])C1CCCC(F)N1

C-N: O=[N+][O-] + FC1CCC[CH]N1, 58.1
C-H: O=[N+]([O-])C1CCC[C](F)N1 + hydrogen atom ([H]), 97.7
C-H: O=[N+]([O-])C1[CH]CCC(F)N1 + hydrogen atom ([H]), 99.7
C-H: O=[N+]([O-])C1C[CH]CC(F)N1 + hydrogen atom ([H]), 100.4
C-H: O=[N+]([O-])C1CC[CH]C(F)N1 + hydrogen atom ([H]), 101.3
N-H: O=[N+]([O-])C1CCCC(F)[N]1 + hydrogen atom ([H]), 102.8
C-F: O=[N+]([O-])C1CCC[CH]N1 + fluorine atom ([F]), 113.6

### CSCNC(=O)c1cccc(N)c1

C-S: C[S] + [CH2]NC(=O)c1cccc(N)c1, 67.1
C-S: methyl radical ([CH3]) + Nc1cccc(C(=O)NC[S])c1, 75.1
C-N: [CH2]SC + [NH]C(=O)c1cccc(N)c1, 87.9
C-H: CS[CH]NC(=O)c1cccc(N)c1 + hydrogen atom ([H]), 91.4
N-H: CSCNC(=O)c1cccc([NH])c1 + hydrogen atom ([H]), 91.8
C-H: [CH2]SCNC(=O)c1cccc(N)c1 + hydrogen atom ([H]), 94.5
C-N: CSC[NH] + Nc1cccc([C]=O)c1, 96.6
C-C: CSCN[C]=O + Nc1c[c]ccc1, 101.7
C-N: CSCNC(=O)c1c[c]ccc1 + amino radical ([NH2]), 104.8
N-H: CSC[N]C(=O)c1cccc(N)c1 + hydrogen atom ([H]), 106.0
C-H: CSCNC(=O)c1[c]ccc(N)c1 + hydrogen atom ([H]), 111.8
C-H: CSCNC(=O)c1[c]c(N)ccc1 + hydrogen atom ([H]), 112.0
C-H: CSCNC(=O)c1c[c]cc(N)c1 + hydrogen atom ([H]), 112.7
C-H: CSCNC(=O)c1cc[c]c(N)c1 + hydrogen atom ([H]), 113.4

### CN(C)c1cc(F)oc1Cc1ccccc1

C-N: methyl radical ([CH3]) + C[N]c1cc(F)oc1Cc1ccccc1, 64.2
C-H: CN(C)c1cc(F)oc1[CH]c1ccccc1 + hydrogen atom ([H]), 76.9
C-C: [CH2]c1oc(F)cc1N(C)C + phenyl radical ([c]1ccccc1), 85.3
C-C: CN(C)c1[c]oc(F)c1 + benzyl radical ([CH2]c1ccccc1), 92.3
C-H: [CH2]N(C)c1cc(F)oc1Cc1ccccc1 + hydrogen atom ([H]), 92.6
C-N: C[N]C + Fc1c[c]c(Cc2ccccc2)o1, 99.6
C-H: CN(C)c1cc(F)oc1Cc1c[c]ccc1 + hydrogen atom ([H]), 112.5
C-H: CN(C)c1cc(F)oc1Cc1cc[c]cc1 + hydrogen atom ([H]), 112.9
C-H: CN(C)c1cc(F)oc1Cc1[c]cccc1 + hydrogen atom ([H]), 113.1
C-H: CN(C)c1[c]c(F)oc1Cc1ccccc1 + hydrogen atom ([H]), 121.3
C-F: CN(C)c1c[c]oc1Cc1ccccc1 + fluorine atom ([F]), 129.7

### C=C(C)C(N)(C#N)Cc1ccc(F)cc1

C-C: C=C(C)[C](N)C#N + [CH2]c1ccc(F)cc1, 53.5
C-N: C=C(C)[C](C#N)Cc1ccc(F)cc1 + amino radical ([NH2]), 68.4
C-C: C=[C]C + N#C[C](N)Cc1ccc(F)cc1, 81.9
C-H: [CH2]C(=C)C(N)(C#N)Cc1ccc(F)cc1 + hydrogen atom ([H]), 88.4
C-H: C=C(C)C(N)(C#N)[CH]c1ccc(F)cc1 + hydrogen atom ([H]), 93.1
C-C: C=C(C)[C](N)Cc1ccc(F)cc1 + [C]#N, 99.2
C-C: C=[C]C(N)(C#N)Cc1ccc(F)cc1 + methyl radical ([CH3]), 101.3
N-H: C=C(C)C([NH])(C#N)Cc1ccc(F)cc1 + hydrogen atom ([H]), 103.7
C-C: [CH2]C(N)(C#N)C(=C)C + Fc1cc[c]cc1, 106.1
C-H: [CH]=C(C)C(N)(C#N)Cc1ccc(F)cc1 + hydrogen atom ([H]), 112.6
C-H: C=C(C)C(N)(C#N)Cc1[c]cc(F)cc1 + hydrogen atom ([H]), 113.1
C-H: C=C(C)C(N)(C#N)Cc1c[c]c(F)cc1 + hydrogen atom ([H]), 115.3
C-F: C=C(C)C(N)(C#N)Cc1cc[c]cc1 + fluorine atom ([F]), 126.5

### C[Si](C)(C)CC=O

C-C: [CH2][Si](C)(C)C + formyl radical ([CH]=O), 84.2
C-Si: C[Si](C)C + [CH2]C=O, 86.7
C-H: C[Si](C)(C)C[C]=O + hydrogen atom ([H]), 88.4
C-Si: methyl radical ([CH3]) + C[Si](C)CC=O, 92.7
C-H: C[Si](C)(C)[CH]C=O + hydrogen atom ([H]), 93.7
C-H: [CH2][Si](C)(C)CC=O + hydrogen atom ([H]), 101.3